Bond dissociation enthalpies (calculated, gas phase, 298.15 K, machine-learned potential, ±0.4 kcal/mol)

**C#CCC(O)OC**

bond: radicals formed, bond dissociation enthalpy (kcal/mol)
C-H: [C]#CCC(O)OC + [H], 133.1
C-C: [C]#C + [CH2]C(O)OC, 126.5
O-H: C#CCC([O])OC + [H], 107.6
C-O: C#CC[CH]OC + [OH], 100.3
C-H: C#CC[C](O)OC + [H], 98.1
C-H: C#CCC(O)O[CH2] + [H], 97.1
C-H: C#C[CH]C(O)OC + [H], 91.6
C-O: C#CC[CH]O + C[O], 90.8
C-O: C#CCC([O])O + [CH3], 85.3
C-C: C#C[CH2] + CO[CH]O, 78.5

**CC(O)CC#N**

C-C: [CH2]C(C)O + [C]#N, 122.3
O-H: CC([O])CC#N + [H], 107.5
C-H: [CH2]C(O)CC#N + [H], 103.2
C-O: C[CH]CC#N + [OH], 97.1
C-H: C[C](O)CC#N + [H], 95.3
C-H: CC(O)[CH]C#N + [H], 95.2
C-C: [CH3] + N#CC[CH]O, 89.0
C-C: C[CH]O + [CH2]C#N, 80.9

**NCC(=O)CCO**

O-H: NCC(=O)CC[O] + [H], 107.6
N-H: [NH]CC(=O)CCO + [H], 100.6
C-O: [CH2]CC(=O)CN + [OH], 96.2
C-H: NCC(=O)C[CH]O + [H], 94.5
C-H: NCC(=O)[CH]CO + [H], 94.0
C-C: NC[C]=O + [CH2]CO, 85.9
C-C: [CH2]C(=O)CN + [CH2]O, 83.2
C-N: [NH2] + [CH2]C(=O)CCO, 80.4
C-C: [CH2]N + O=[C]CCO, 78.2
C-H: N[CH]C(=O)CCO + [H], 75.8